Computed reaction energies (isolated molecules, 298.15 K, machine-learned potential, ±3 kJ/mol)

| reaction | heat of reaction (kJ/mol) |
| --- | --- |
| NCc1ccc(NO)o1 + ClCl ⇌ NCc1cc(Cl)c(NO)o1 + Cl | -112 |